Distorted molecules: calculated forces (eV/Å, ±0.009) and positions (Å); atoms in the order of the SMILES, hydrogens last

C#CC[C@@H](Cl)CCc1cccs1

Energy above the relaxed shape: 0.296 eV

atom	Fx (eV/Å)	Fy (eV/Å)	Fz (eV/Å)	x (Å)	y (Å)	z (Å)
C1	-0.025	0.028	0.003	-0.383	3.633	-0.365
C2	0.028	-0.151	0.044	0.446	2.879	-0.807
C3	0.804	0.724	0.058	1.425	1.928	-1.329
C4	-4.474	-1.740	-1.640	1.240	0.545	-0.800
Cl5	0.525	-0.056	-0.025	2.263	-0.606	-1.682
C6	0.808	0.234	0.820	1.305	0.368	0.668
C7	-0.036	-0.012	-0.151	0.938	-1.020	1.198
C8	-0.031	-0.001	-0.028	-0.476	-1.401	0.892
C9	0.005	0.028	0.032	-0.935	-2.230	-0.096
C10	-0.012	0.016	0.025	-2.355	-2.311	-0.144
C11	0.011	-0.012	-0.016	-2.953	-1.537	0.808
S12	0.006	-0.014	-0.024	-1.793	-0.712	1.763
H13	0.006	0.000	-0.003	-1.112	4.306	0.015
H14	-0.010	-0.109	0.054	1.396	1.935	-2.418
H15	0.098	0.391	-0.136	2.431	2.221	-1.027
H16	2.158	0.682	0.693	0.142	0.204	-1.135
H17	0.074	-0.024	0.422	2.337	0.603	0.936
H18	0.027	-0.005	-0.101	0.662	1.119	1.136
H19	0.009	0.040	-0.023	1.109	-1.041	2.275
H20	0.006	-0.008	0.001	1.597	-1.766	0.754
H21	0.008	-0.009	-0.008	-0.271	-2.756	-0.766
H22	0.005	-0.003	0.002	-2.906	-2.913	-0.850
H23	0.005	0.000	-0.001	-4.004	-1.414	1.005

Cc1ccc(/C=N/OC(=O)CS)cc1

Energy above the relaxed shape: 0.742 eV

atom	Fx (eV/Å)	Fy (eV/Å)	Fz (eV/Å)	x (Å)	y (Å)	z (Å)
C1	0.018	0.017	0.000	-0.976	2.244	-3.785
C2	0.019	-0.013	0.018	-0.851	1.665	-2.405
C3	-0.034	0.028	0.012	0.160	0.741	-2.114
C4	-0.001	0.002	0.004	0.303	0.211	-0.845
C5	-0.001	0.005	-0.015	-0.572	0.596	0.179
C6	-0.007	-0.010	0.002	-0.473	0.057	1.532
N7	-0.010	-0.104	-0.014	0.415	-0.814	1.828
O8	-0.003	0.043	-0.006	0.277	-1.168	3.187
C9	-0.074	-0.153	-0.096	1.179	-2.109	3.611
O10	-0.011	0.018	0.031	1.128	-2.441	4.758
C11	0.671	-0.588	0.646	2.155	-2.660	2.606
S12	-2.407	3.109	-2.280	1.532	-4.064	1.656
C13	0.000	-0.014	0.004	-1.580	1.514	-0.104
C14	0.017	-0.005	-0.018	-1.717	2.041	-1.383
H15	-0.012	-0.016	0.002	-0.178	2.964	-3.973
H16	0.001	-0.003	-0.005	-0.901	1.466	-4.543
H17	-0.010	0.003	0.001	-1.926	2.757	-3.912
H18	0.016	-0.009	-0.017	0.840	0.437	-2.898
H19	0.005	-0.006	0.004	1.089	-0.500	-0.634
H20	0.018	-0.002	-0.007	-1.174	0.401	2.289
H21	-0.105	-0.174	-0.222	2.615	-1.875	2.015
H22	0.277	0.500	0.409	2.911	-3.194	3.173
H23	1.648	-2.644	1.543	0.663	-3.010	0.815
H24	-0.003	0.007	0.007	-2.265	1.813	0.679
H25	-0.013	0.011	-0.001	-2.507	2.750	-1.588

O=C1OC[C@@H](c2ccco2)[C@@H]1F

Energy above the relaxed shape: 4.423 eV

atom	Fx (eV/Å)	Fy (eV/Å)	Fz (eV/Å)	x (Å)	y (Å)	z (Å)
O1	-13.766	-18.361	-0.656	-1.607	-3.513	-0.286
C2	16.177	20.817	2.002	-0.960	-2.718	-0.283
O3	-4.398	-8.621	-0.456	0.551	-2.686	-0.212
C4	-1.425	4.744	-1.469	1.164	-1.579	-0.031
C5	3.403	-2.112	1.831	-0.058	-0.569	0.502
C6	1.282	1.716	-1.902	0.093	0.801	0.229
C7	-0.541	-0.105	4.111	0.245	1.875	1.001
C8	0.939	6.177	-2.787	0.391	2.934	0.157
C9	-0.750	0.196	6.108	0.442	2.495	-1.171
O10	-0.515	-3.296	0.223	0.261	1.201	-1.119
C11	-1.823	-4.339	1.134	-1.192	-1.135	-0.133
F12	-0.949	0.243	0.852	-2.351	-0.978	0.550
H13	1.106	0.893	0.903	1.983	-1.796	0.595
H14	1.437	1.610	0.220	1.359	-1.326	-1.070
H15	-0.394	0.540	-1.113	-0.063	-0.787	1.612
H16	-0.104	-0.284	-2.417	0.228	1.929	2.160
H17	0.000	-2.955	-0.059	0.450	4.106	0.365
H18	0.498	1.325	-3.087	0.676	2.984	-2.011
H19	-0.176	1.815	-3.436	-1.416	-0.914	-1.088